Conformers, computed (gas phase, atoms numbered as in the SMILES, hydrogens last, from a machine-learned potential, ±0.004 eV)

C[C@](F)(CN(N)[C@@H](O)CCO)Oc1nnccc1N:

{"conformer": "1", "shape": "C1-C2-C4-N5 -87°; C2-C4-N5-N6 72°; C4-N5-N6-H25 -157°; C4-N5-C7-O8 -58°; N5-C7-O8-H28 89°; hydrogen bond O11-H···N15 2.05 Å", "relative_energy_ev": 0.000}
{"conformer": "2", "shape": "C1-C2-C4-N5 -174°; C2-C4-N5-N6 73°; C4-N5-N6-H25 87°; C4-N5-C7-O8 90°; N5-C7-O8-H28 57°; hydrogen bond N19-H···O8 1.95 Å", "relative_energy_ev": 0.100}
{"conformer": "3", "shape": "C1-C2-C4-N5 -173°; C2-C4-N5-N6 -72°; C4-N5-N6-H25 86°; C4-N5-C7-O8 168°; N5-C7-O8-H28 -34°; hydrogen bond N6-H···N14 2.11 Å; hydrogen bond O11-H···O8 2.00 Å", "relative_energy_ev": 0.105}
{"conformer": "4", "shape": "C1-C2-C4-N5 -60°; C2-C4-N5-N6 90°; C4-N5-N6-H25 30°; C4-N5-C7-O8 39°; N5-C7-O8-H28 53°; hydrogen bond O8-H···N14 1.96 Å", "relative_energy_ev": 0.119}
{"conformer": "5", "shape": "C1-C2-C4-N5 -46°; C2-C4-N5-N6 172°; C4-N5-N6-H25 38°; C4-N5-C7-O8 175°; N5-C7-O8-H28 46°; hydrogen bond O11-H···O8 2.01 Å", "relative_energy_ev": 0.170}

C[C@](F)(COC#N)c1nnns1:

{"conformer": "1", "shape": "C1-C2-C4-O5 -179°; C2-C4-O5-C6 -177°; C1-C2-C8-N9 61°", "relative_energy_ev": 0.000}
{"conformer": "2", "shape": "C1-C2-C4-O5 -178°; C2-C4-O5-C6 -91°; C1-C2-C8-N9 59°", "relative_energy_ev": 0.001}
{"conformer": "3", "shape": "C1-C2-C4-O5 52°; C2-C4-O5-C6 177°; C1-C2-C8-N9 71°", "relative_energy_ev": 0.011}
{"conformer": "4", "shape": "C1-C2-C4-O5 -59°; C2-C4-O5-C6 -178°; C1-C2-C8-N9 40°", "relative_energy_ev": 0.095}
{"conformer": "5", "shape": "C1-C2-C4-O5 -56°; C2-C4-O5-C6 -171°; C1-C2-C8-N9 144°", "relative_energy_ev": 0.116}

C[C@](F)(COC(F)(F)F)c1ccncc1C(F)F:

{"conformer": "1", "shape": "C1-C2-C4-O5 -61°; C2-C4-O5-C6 -172°; C4-O5-C6-F7 -59°; C1-C2-C10-C11 38°; C14-C15-C16-F17 116°", "relative_energy_ev": 0.000}
{"conformer": "2", "shape": "C1-C2-C4-O5 177°; C2-C4-O5-C6 177°; C4-O5-C6-F7 -62°; C1-C2-C10-C11 -133°; C14-C15-C16-F17 -135°", "relative_energy_ev": 0.051}
{"conformer": "3", "shape": "C1-C2-C4-O5 -177°; C2-C4-O5-C6 -170°; C4-O5-C6-F7 -176°; C1-C2-C10-C11 -100°; C14-C15-C16-F17 -108°", "relative_energy_ev": 0.052}
{"conformer": "4", "shape": "C1-C2-C4-O5 54°; C2-C4-O5-C6 175°; C4-O5-C6-F7 179°; C1-C2-C10-C11 80°; C14-C15-C16-F17 3°", "relative_energy_ev": 0.052}
{"conformer": "5", "shape": "C1-C2-C4-O5 55°; C2-C4-O5-C6 177°; C4-O5-C6-F7 60°; C1-C2-C10-C11 -99°; C14-C15-C16-F17 -104°", "relative_energy_ev": 0.086}

CC(F)(F)/C(=N/O)c1coc(N)c1O:

{"conformer": "1", "shape": "C1-C2-C5-N6 4°; C5-N6-O7-H18 -178°; C2-C5-C8-C9 -34°; O10-C11-N12-H20 174°; C11-C13-O14-H22 -149°; hydrogen bond O14-H···O7 1.86 Å", "relative_energy_ev": 0.000}
{"conformer": "2", "shape": "C1-C2-C5-N6 -112°; C5-N6-O7-H18 177°; C2-C5-C8-C9 40°; O10-C11-N12-H20 -177°; C11-C13-O14-H22 146°; hydrogen bond O14-H···O7 1.87 Å", "relative_energy_ev": 0.044}
{"conformer": "3", "shape": "C1-C2-C5-N6 111°; C5-N6-O7-H18 -176°; C2-C5-C8-C9 -39°; O10-C11-N12-H20 -174°; C11-C13-O14-H22 -145°; hydrogen bond O14-H···O7 1.87 Å", "relative_energy_ev": 0.047}
{"conformer": "4", "shape": "C1-C2-C5-N6 -1°; C5-N6-O7-H18 -179°; C2-C5-C8-C9 174°; O10-C11-N12-H20 -65°; C11-C13-O14-H22 153°", "relative_energy_ev": 0.067}

CC(F)(F)/C(=N\O)c1coc(N)c1O:

{"conformer": "1", "shape": "C1-C2-C5-N6 -69°; C5-N6-O7-H18 -179°; C2-C5-C8-C9 1°; O10-C11-N12-H20 -171°; C11-C13-O14-H22 -180°; hydrogen bond O14-H···N6 1.94 Å", "relative_energy_ev": 0.000}
{"conformer": "2", "shape": "C1-C2-C5-N6 2°; C5-N6-O7-H18 -179°; C2-C5-C8-C9 1°; O10-C11-N12-H20 -73°; C11-C13-O14-H22 179°; hydrogen bond O14-H···N6 1.98 Å", "relative_energy_ev": 0.070}
{"conformer": "3", "shape": "C1-C2-C5-N6 68°; C5-N6-O7-H18 177°; C2-C5-C8-C9 130°; O10-C11-N12-H20 60°; C11-C13-O14-H22 -140°", "relative_energy_ev": 0.175}
{"conformer": "4", "shape": "C1-C2-C5-N6 -180°; C5-N6-O7-H18 -179°; C2-C5-C8-C9 6°; O10-C11-N12-H20 -165°; C11-C13-O14-H22 177°; hydrogen bond O14-H···N6 1.90 Å", "relative_energy_ev": 0.204}

CC(F)(F)C(C)(C)Cn1nccn1:

{"conformer": "1", "shape": "C1-C2-C5-C6 -61°; C2-C5-C8-N9 180°; C5-C8-N9-N10 90°", "relative_energy_ev": 0.000}
{"conformer": "2", "shape": "C1-C2-C5-C6 179°; C2-C5-C8-N9 -178°; C5-C8-N9-N10 -87°", "relative_energy_ev": 0.027}
{"conformer": "3", "shape": "C1-C2-C5-C6 -175°; C2-C5-C8-N9 -57°; C5-C8-N9-N10 -78°", "relative_energy_ev": 0.031}
{"conformer": "4", "shape": "C1-C2-C5-C6 -64°; C2-C5-C8-N9 62°; C5-C8-N9-N10 -106°", "relative_energy_ev": 0.101}